Conformers (calculated, gas phase, atoms numbered as in the SMILES, hydrogens last, from a machine-learned potential, ±0.1 kcal/mol):

C=CC[C@H]1C=C1[N+](=O)[O-]

conformer	shape	energy above the lowest (kcal/mol)
1	C1-C2-C3-C4 116°; C2-C3-C4-C5 -37°; C5-C6-N7-O8 156°	0.00
2	C1-C2-C3-C4 -108°; C2-C3-C4-C5 -28°; C5-C6-N7-O8 -9°	0.18
3	C1-C2-C3-C4 -118°; C2-C3-C4-C5 84°; C5-C6-N7-O8 -4°	0.37
4	C1-C2-C3-C4 121°; C2-C3-C4-C5 -147°; C5-C6-N7-O8 10°	0.94

C=CC[C@H]1C=C1c1ccc(C)cc1

conformer	shape	energy above the lowest (kcal/mol)
1	C1-C2-C3-C4 117°; C2-C3-C4-C5 -155°; C5-C6-C7-C8 178°	0.00
2	C1-C2-C3-C4 -113°; C2-C3-C4-C5 -150°; C5-C6-C7-C8 5°	0.10
3	C1-C2-C3-C4 -119°; C2-C3-C4-C5 82°; C5-C6-C7-C8 180°	0.43
4	C1-C2-C3-C4 -1°; C2-C3-C4-C5 -160°; C5-C6-C7-C8 175°	0.53
5	C1-C2-C3-C4 -116°; C2-C3-C4-C5 -30°; C5-C6-C7-C8 -4°	0.62

C=CC[C@H]1C=C1c1ccccc1

conformer	shape	energy above the lowest (kcal/mol)
1	C1-C2-C3-C4 117°; C2-C3-C4-C5 -155°; C5-C6-C7-C8 -2°	0.00
2	C1-C2-C3-C4 -113°; C2-C3-C4-C5 -149°; C5-C6-C7-C8 -175°	0.11
3	C1-C2-C3-C4 117°; C2-C3-C4-C5 89°; C5-C6-C7-C8 180°	0.31
4	C1-C2-C3-C4 -119°; C2-C3-C4-C5 82°; C5-C6-C7-C8 0°	0.44
5	C1-C2-C3-C4 121°; C2-C3-C4-C5 -36°; C5-C6-C7-C8 -1°	0.45

CC#CC1=C[C@H]1C#CC

conformer	shape	energy above the lowest (kcal/mol)
1	differs in other angles	0.00
2	differs in other angles	0.00

CC#CC1=C[C@H]1C(=O)O

conformer	shape	energy above the lowest (kcal/mol)
1	C5-C6-C7-O8 23°; C6-C7-O9-H15 -180°	0.00
2	C5-C6-C7-O8 23°; C6-C7-O9-H15 -180°	0.01
3	C5-C6-C7-O8 26°; C6-C7-O9-H15 -180°	0.01
4	C5-C6-C7-O8 -153°; C6-C7-O9-H15 179°	0.28

CC#CC1=C[C@H]1C=O

conformer	shape	energy above the lowest (kcal/mol)
1	C5-C6-C7-O8 -152°	0.00
2	C5-C6-C7-O8 -152°	0.00